## Reaction energies, calculated (gas phase, 298.15 K, ±2 kJ/mol)

| reaction | heat of reaction (kJ/mol) |
| --- | --- |
| CC(Br)CCC(=O)O + ClCl (chlorine) = CC(Br)C(Cl)CC(=O)O + Cl (hydrogen chloride) | -117 |
| CC(Br)CCC(=O)O = CCC(C)Br + O=C=O (carbon dioxide) | -24 |
| CC(Br)CCC(=O)O + N (ammonia) = CC(N)CCC(=O)O + Br (hydrogen bromide) | 26 |
| CC(Br)CCC(=O)O + CO (methanol) = COC(=O)CCC(C)Br + O (water) | -21 |
| CC(Br)CCC1CO1 + Cl (hydrogen chloride) = CC(Cl)CCC1CO1 + Br (hydrogen bromide) | 8 |
| CC(Br)CCC1CO1 + ClCl (chlorine) = CC(Br)C(Cl)CC1CO1 + Cl (hydrogen chloride) | -124 |
| CC(Br)CCC1CO1 + C (methane) = CC1CO1 (methyloxirane) + CCC(C)Br | 12 |
| CC(Br)CCC1CO1 + ClCl (chlorine) = CC(Cl)(Br)CCC1CO1 + Cl (hydrogen chloride) | -116 |
| CC(Br)CCCCl + C (methane) = CCC(C)Br + CCCl (chloroethane) | 13 |
| CC(Br)CCCCl = C=CCCCCl + Br (hydrogen bromide) | 84 |
| CC(Br)CCCCl + O (water) = CC(Br)CCCO + Cl (hydrogen chloride) | 28 |
| CC(Br)CCCCl = CC=CCCCl + Br (hydrogen bromide) | 76 |